Reaction thermochemistry, computed (isolated molecules, 298.15 K, ±3 kJ/mol):

reaction	type	heat of reaction (kJ/mol)	Gibbs energy of reaction (kJ/mol)
C#CCNC(=O)OCCO + O → C#CCN + O=C(O)OCCO	hydrolysis of the C(=O)-N bond	31.0	23.6
C#CCNC(=O)OCCO + C → C#CC + CNC(=O)OCCO	exchange of groups with methane	1.7	-6.9
C#CCNC(=O)OCCO + ClCl → C#CCNC(=O)OCC(O)Cl + Cl	chlorination of a saturated carbon	-139.9	-135.9
C#CCNC(=O)OCCO + ClCl → C#CCNC(=O)OC(Cl)CO + Cl	chlorination of a saturated carbon	-125.5	-126.2
N#CCCCN + C → CCCC#N + CN	exchange of groups with methane	22.1	14.2
N#CCCCN + ClCl → N#CCC(Cl)CN + Cl	chlorination of a saturated carbon	-126.6	-123.4
N#CCCCN + O → NCCCC(N)=O	addition of water to the C≡N bond	-73.5	-22.7
N#CCCCN + C → CC#N + CCCN	exchange of groups with methane	13.7	8.5
CC(F)CC(F)(F)F + ClCl → CC(F)(Cl)CC(F)(F)F + Cl	chlorination of a saturated carbon	-125.0	-120.6
CC(F)CC(F)(F)F + C → CCC(F)(F)F + CCF	exchange of groups with methane	16.5	7.1
CC(F)CC(F)(F)F + C → CC(C)F + CC(F)(F)F	exchange of groups with methane	-4.3	-10.5
CC(F)CC(F)(F)F + ClCl → CC(F)C(Cl)C(F)(F)F + Cl	chlorination of a saturated carbon	-97.7	-94.5
SCNc1cccc(Br)c1 + ClCl → SCNc1cccc(Br)c1Cl + Cl	chlorination of the aromatic ring	-116.7	-112.9
SCNc1cccc(Br)c1 + O[N+](=O)[O-] → O=[N+]([O-])c1ccc(NCS)cc1Br + O	nitration of the aromatic ring with nitric acid	-101.9	-95.2
SCNc1cccc(Br)c1 + O[N+](=O)[O-] → O=[N+]([O-])c1cc(Br)cc(NCS)c1 + O	nitration of the aromatic ring with nitric acid	-122.5	-116.2
SCNc1cccc(Br)c1 + ClCl → SC(Cl)Nc1cccc(Br)c1 + Cl	chlorination of a saturated carbon	-121.4	-118.7
NCN=CCc1ccccc1 + O[N+](=O)[O-] → NCN=CCc1cccc([N+](=O)[O-])c1 + O	nitration of the aromatic ring with nitric acid	-127.4	-120.6
NCN=CCc1ccccc1 + C → C=NCN + CCc1ccccc1	exchange of groups with methane	34.7	25.2
NCN=CCc1ccccc1 + C → CC=NCN + Cc1ccccc1	exchange of groups with methane	9.7	-2.7
NCN=CCc1ccccc1 + ClCl → NCN=CCc1cccc(Cl)c1 + Cl	chlorination of the aromatic ring	-123.3	-120.3
COC(=O)CSC[N+](=O)[O-] + OO → COC(=O)CS(=O)C[N+](=O)[O-] + O	oxidation of the sulfur atom with hydrogen peroxide	-195.4	-189.3
COC(=O)CSC[N+](=O)[O-] + 3 [H][H] → COC(=O)CSCN + 2 O	reduction of the nitro group with hydrogen	-449.9	-436.4
COC(=O)CSC[N+](=O)[O-] + C → COC(C)=O + CSC[N+](=O)[O-]	exchange of groups with methane	6.0	-8.5
COC(=O)CSC[N+](=O)[O-] + ClCl → COC(=O)CSC(Cl)[N+](=O)[O-] + Cl	chlorination of a saturated carbon	-91.7	-88.0